Computed conformers (gas phase, atoms numbered as in the SMILES, hydrogens last, machine-learned potential, ±0.004 eV)

**C#C[C@@]1(C(=O)OC)O[C@@H](Cl)[C@H](SC)[C@@H]1OC(F)(F)F**

conformer: shape | relative energy (eV)
1: C2-C3-C4-O5 138°; C3-C4-O6-C7 -175°; C9-C11-S12-C13 -56°; C11-C14-O15-C16 106°; C14-O15-C16-F17 -176° | 0.000
2: C2-C3-C4-O5 132°; C3-C4-O6-C7 -176°; C9-C11-S12-C13 84°; C11-C14-O15-C16 127°; C14-O15-C16-F17 66° | 0.006
3: C2-C3-C4-O5 125°; C3-C4-O6-C7 -176°; C9-C11-S12-C13 159°; C11-C14-O15-C16 120°; C14-O15-C16-F17 70° | 0.008
4: C2-C3-C4-O5 -43°; C3-C4-O6-C7 177°; C9-C11-S12-C13 86°; C11-C14-O15-C16 129°; C14-O15-C16-F17 -58° | 0.026
5: C2-C3-C4-O5 -51°; C3-C4-O6-C7 178°; C9-C11-S12-C13 160°; C11-C14-O15-C16 120°; C14-O15-C16-F17 -54° | 0.026

**C#C[C@@]1(C(=O)OC)O[C@H](Cl)[C@@H](SC)[C@@H]1OC(F)(F)F**

1: C2-C3-C4-O5 126°; C3-C4-O6-C7 -176°; C9-C11-S12-C13 -172°; C11-C14-O15-C16 103°; C14-O15-C16-F17 -58° | 0.000
2: C2-C3-C4-O5 127°; C3-C4-O6-C7 -176°; C9-C11-S12-C13 -81°; C11-C14-O15-C16 102°; C14-O15-C16-F17 -58° | 0.004
3: C2-C3-C4-O5 158°; C3-C4-O6-C7 -175°; C9-C11-S12-C13 -83°; C11-C14-O15-C16 138°; C14-O15-C16-F17 59° | 0.011
4: C2-C3-C4-O5 -47°; C3-C4-O6-C7 176°; C9-C11-S12-C13 -80°; C11-C14-O15-C16 101°; C14-O15-C16-F17 -178° | 0.018
5: C2-C3-C4-O5 158°; C3-C4-O6-C7 -175°; C9-C11-S12-C13 67°; C11-C14-O15-C16 136°; C14-O15-C16-F17 -179° | 0.036